Bonds broken and formed, calculated (isolated molecules, 298.15 K, bond dissociation enthalpies in kcal/mol, from a machine-learned potential, ±0.4 kcal/mol)

N#CCCCl + BrBr -> N#CC(Br)CCl + Br; broken C-H in N#CCCCl 94.0, Br-Br in BrBr 46.0; formed C-Br in N#CC(Br)CCl 58.2, H-Br in Br 87.2; ΔH 140.0 - 145.4 = -5.4 kcal/mol